Reaction energies, calculated (gas phase, 298.15 K, from a machine-learned potential, ±3 kJ/mol)

| reaction | ΔH (kJ/mol) | Gibbs energy of reaction (kJ/mol) | log10 K |
| --- | --- | --- | --- |
| NCCNS(=O)(=O)CCO → C=CS(=O)(=O)NCCN + O | 53.9 | 5.5 | -1.0 |
| NCCNS(=O)(=O)CCO + C → CCNS(=O)(=O)CCO + CN | 27.3 | 17.5 | -3.1 |
| NCCNS(=O)(=O)CCO + C → CCO + CS(=O)(=O)NCCN | 19.0 | 7.1 | -1.2 |
| NCCNS(=O)(=O)CCO → NCCNS(=O)(=O)CC=O + [H][H] | 85.5 | 47.3 | -8.3 |
| NCCNS(=O)(=O)CCO + ClCl → NC(Cl)CNS(=O)(=O)CCO + Cl | -143.7 | -140.7 | 24.7 |
| NCCNS(=O)(=O)CCO + ClCl → NCCNS(=O)(=O)C(Cl)CO + Cl | -99.7 | -97.0 | 17.0 |
| NCCNS(=O)(=O)CCc1ccccc1 + C → CCNS(=O)(=O)CCc1ccccc1 + CN | 17.1 | 8.2 | -1.4 |
| NCCNS(=O)(=O)CCc1ccccc1 + ClCl → NC(Cl)CNS(=O)(=O)CCc1ccccc1 + Cl | -144.7 | -143.4 | 25.1 |
| NCCNS(=O)(=O)CCc1ccccc1 + C → CCc1ccccc1 + CS(=O)(=O)NCCN | 15.0 | 0.2 | -0.0 |
| NCCNS(=O)(=O)CCc1ccccc1 + ClCl → NCCNS(=O)(=O)CCc1cccc(Cl)c1 + Cl | -131.4 | -126.6 | 22.2 |
| NCCNS(=O)(=O)CCc1ccccc1 + O[N+](=O)[O-] → NCCNS(=O)(=O)CCc1ccccc1[N+](=O)[O-] + O | -118.8 | -109.9 | 19.2 |
| NCCNS(=O)(=O)CCc1ccccc1 + O[N+](=O)[O-] → NCCNS(=O)(=O)CCc1cccc([N+](=O)[O-])c1 + O | -125.5 | -120.4 | 21.1 |
| NCCNS(=O)(=O)CCc1ccccc1 + ClCl → NCCNS(=O)(=O)CCc1ccccc1Cl + Cl | -124.1 | -122.3 | 21.4 |
| NCCNS(=O)(=O)CCc1ccccc1 + ClCl → NCCNS(=O)(=O)CC(Cl)c1ccccc1 + Cl | -118.2 | -115.8 | 20.3 |
| NCCNS(=O)(=O)CN + ClCl → NCCNS(=O)(=O)C(N)Cl + Cl | -117.2 | -112.7 | 19.7 |
| NCCNS(=O)(=O)CN + C → CCNS(=O)(=O)CN + CN | 23.8 | 15.4 | -2.7 |
| NCCNS(=O)(=O)CN + C → CCN + CNS(=O)(=O)CN | 27.7 | 16.5 | -2.9 |
| NCCNS(=O)(=O)CN + ClCl → NCS(=O)(=O)NCC(N)Cl + Cl | -150.1 | -145.9 | 25.6 |
| NCCNS(=O)(=O)CO → NCCNS(=O)(=O)C=O + [H][H] | 108.8 | 70.4 | -12.3 |
| NCCNS(=O)(=O)CO + ClCl → NC(Cl)CNS(=O)(=O)CO + Cl | -141.9 | -143.1 | 25.1 |
| NCCNS(=O)(=O)CO + C → CCN + CNS(=O)(=O)CO | 30.9 | 15.2 | -2.7 |
| NCCNS(=O)(=O)CO + C → CCNS(=O)(=O)CO + CN | 30.5 | 15.1 | -2.7 |
| NCCNS(=O)(=O)CO + ClCl → NCC(Cl)NS(=O)(=O)CO + Cl | -125.3 | -126.9 | 22.2 |
| NCCNS(=O)(=O)CS + C → CCNS(=O)(=O)CS + CN | 26.9 | 17.1 | -3.0 |
| NCCNS(=O)(=O)CS + ClCl → NCC(Cl)NS(=O)(=O)CS + Cl | -132.1 | -129.0 | 22.6 |
| NCCNS(=O)(=O)CS + ClCl → NC(Cl)CNS(=O)(=O)CS + Cl | -136.6 | -133.6 | 23.4 |
| NCCNS(=O)(=O)CS + C → CCN + CNS(=O)(=O)CS | 27.5 | 17.1 | -3.0 |
| NCCNS(=O)(=O)Cc1ccccc1 + ClCl → NCCNS(=O)(=O)Cc1ccccc1Cl + Cl | -121.2 | -117.4 | 20.6 |
| NCCNS(=O)(=O)Cc1ccccc1 + O[N+](=O)[O-] → NCCNS(=O)(=O)Cc1ccc([N+](=O)[O-])cc1 + O | -126.0 | -119.5 | 20.9 |
| NCCNS(=O)(=O)Cc1ccccc1 + O[N+](=O)[O-] → NCCNS(=O)(=O)Cc1cccc([N+](=O)[O-])c1 + O | -127.7 | -120.2 | 21.1 |
| NCCNS(=O)(=O)Cc1ccccc1 + C → CCNS(=O)(=O)Cc1ccccc1 + CN | 28.0 | 18.1 | -3.2 |
| NCCNS(=O)(=O)Cc1ccccc1 + ClCl → NCC(Cl)NS(=O)(=O)Cc1ccccc1 + Cl | -133.3 | -130.1 | 22.8 |
| NCCNS(=O)(=O)Cc1ccccc1 + ClCl → NCCNS(=O)(=O)Cc1cccc(Cl)c1 + Cl | -123.0 | -119.7 | 21.0 |
| NCCNS(=O)(=O)Cc1ccccc1 + C → CS(=O)(=O)NCCN + Cc1ccccc1 | 18.9 | 4.2 | -0.7 |
| NCCNS(=O)(=O)Cc1ccccc1 + ClCl → NC(Cl)CNS(=O)(=O)Cc1ccccc1 + Cl | -147.1 | -143.0 | 25.0 |
| NCCS(=O)(=O)NCC=O + C → CCS(=O)(=O)NCC=O + CN | 18.7 | 8.6 | -1.5 |
| NCCS(=O)(=O)NCC=O + C#N → N#CC(O)CNS(=O)(=O)CCN | -58.1 | -8.7 | 1.5 |
| NCCS(=O)(=O)NCC=O + CN → CN=CCNS(=O)(=O)CCN + O | -22.3 | -17.8 | 3.1 |
| NCCS(=O)(=O)NCC=O + CO → COC(O)CNS(=O)(=O)CCN | -66.5 | -10.6 | 1.9 |
| NCCS(=O)(=O)NCC=O + O → NCCS(=O)(=O)NCC(O)O | -45.4 | 5.0 | -0.9 |
| NCCS(=O)(=O)NCC=O + C → CC=O + CNS(=O)(=O)CCN | 8.5 | -1.1 | 0.2 |
| NCCS(=O)(=O)NCC=O + OO → NCCS(=O)(=O)NCC(=O)O + O | -382.4 | -372.6 | 65.3 |
| NCCS(=O)(=O)NCC=O + NO → NCCS(=O)(=O)NCC=NO + O | -48.7 | -43.1 | 7.5 |
| NCCS(=O)(=O)NCCO + ClCl → NCCS(=O)(=O)NC(Cl)CO + Cl | -128.7 | -130.3 | 22.8 |
| NCCS(=O)(=O)NCCO → NCCS(=O)(=O)NCC=O + [H][H] | 88.5 | 46.4 | -8.1 |
| NCCS(=O)(=O)NCCO → C=CNS(=O)(=O)CCN + O | 39.9 | -13.4 | 2.4 |
| NCCS(=O)(=O)NCCO + ClCl → NCC(Cl)S(=O)(=O)NCCO + Cl | -102.2 | -106.1 | 18.6 |
| NCCS(=O)(=O)NCCO + C → CCO + CNS(=O)(=O)CCN | 28.6 | 13.4 | -2.3 |
| NCCS(=O)(=O)NCCO + C → CCNS(=O)(=O)CCN + CO | 33.3 | 18.6 | -3.3 |
| NCCS(=O)(=O)NCF + ClCl → NC(Cl)CS(=O)(=O)NCF + Cl | -151.3 | -146.1 | 25.6 |
| NCCS(=O)(=O)NCF + C → CCN + CS(=O)(=O)NCF | 14.5 | 4.8 | -0.8 |
| NCCS(=O)(=O)NCF + C → CCS(=O)(=O)NCF + CN | 17.0 | 7.8 | -1.4 |
| NCCS(=O)(=O)NCF + ClCl → NCC(Cl)S(=O)(=O)NCF + Cl | -110.4 | -107.0 | 18.7 |
| NCCS(=O)(=O)NCN + C → CCS(=O)(=O)NCN + CN | 19.1 | 9.6 | -1.7 |
| NCCS(=O)(=O)NCN + ClCl → NCCS(=O)(=O)NC(N)Cl + Cl | -133.0 | -129.3 | 22.7 |
| NCCS(=O)(=O)NCN + ClCl → NCNS(=O)(=O)C(Cl)CN + Cl | -104.5 | -104.0 | 18.2 |
| NCCS(=O)(=O)NCN + C → CCN + CS(=O)(=O)NCN | 16.2 | 6.0 | -1.1 |
| NCCS(=O)(=O)NCO + ClCl → NC(Cl)CS(=O)(=O)NCO + Cl | -137.0 | -131.4 | 23.0 |
| NCCS(=O)(=O)NCO + C → CCS(=O)(=O)NCO + CN | 14.8 | 7.5 | -1.3 |
| NCCS(=O)(=O)NCO → NCCS(=O)(=O)NC=O + [H][H] | 45.0 | 8.5 | -1.5 |
| NCCS(=O)(=O)NCO + C → CCN + CS(=O)(=O)NCO | 12.2 | 4.4 | -0.8 |
| NCCS(=O)(=O)NCO + ClCl → NCCS(=O)(=O)NC(O)Cl + Cl | -135.7 | -128.3 | 22.5 |
| NCCS(=O)(=O)NCS + ClCl → NC(Cl)CS(=O)(=O)NCS + Cl | -139.7 | -136.6 | 23.9 |
| NCCS(=O)(=O)NCS + ClCl → NCCS(=O)(=O)NC(S)Cl + Cl | -111.0 | -107.4 | 18.8 |
| NCCS(=O)(=O)NCS + C → CCS(=O)(=O)NCS + CN | 17.8 | 9.4 | -1.6 |
| NCCS(=O)(=O)NCS + C → CCN + CS(=O)(=O)NCS | 14.8 | 5.4 | -0.9 |